**Computed electron affinities of radicals (isolated molecules, 298.15 K, from a machine-learned potential, ±1.8 kJ/mol)**

{"radical": "[O]C(=O)COCC1CC1", "anion": "O=C([O-])COCC1CC1", "electron_affinity_kj_per_mol": 350.1}
{"radical": "O=C(O)[CH]OCC1CC1", "anion": "O=C(O)[CH-]OCC1CC1", "electron_affinity_kj_per_mol": 143.0}
{"radical": "O=C(O)[CH]OCCO", "anion": "O=C(O)[CH-]OCCO", "electron_affinity_kj_per_mol": 160.7}
{"radical": "[O]C(=O)COCCl", "anion": "O=C([O-])COCCl", "electron_affinity_kj_per_mol": 386.6}
{"radical": "O=C(O)[CH]OCCl", "anion": "O=C(O)[CH-]OCCl", "electron_affinity_kj_per_mol": 188.2}
{"radical": "[O]C(=O)COCF", "anion": "O=C([O-])COCF", "electron_affinity_kj_per_mol": 376.7}
{"radical": "O=C(O)[CH]OCF", "anion": "O=C(O)[CH-]OCF", "electron_affinity_kj_per_mol": 175.7}